Proton affinities, calculated (isolated molecules, 298.15 K, machine-learned potential, ±1.9 kJ/mol)

OCCC1C2CC12

ion formed: atom; proton affinity (kJ/mol)
[OH2+]CCC1C2CC12: O; 822.8

FC1CCN(Cc2ccccc2)C1

FC1CC[NH+](Cc2ccccc2)C1: N; 966.5

COC(=O)CCCCBr

COC(=[OH+])CCCCBr: O; 854.6
C[OH+]C(=O)CCCCBr: O; 782.6

COC(=O)c1cnsc1B(O)O

COC(=O)c1c[nH+]sc1B(O)O: N; 884.1
COC(=[OH+])c1cnsc1B(O)O: O; 850.8

O=C(O)NCF

OC(=[OH+])NCF: O; 807.4
O=C([OH2+])NCF: O; 696.5

COCC(O)O

C[OH+]CC(O)O: O; 826.3
COCC(O)[OH2+]: O; 811.1